# Computed binding of pairs of molecules (isolated molecules, best geometry found, against the relaxed molecules far apart, ±0.004 eV)

| pair | interaction energy (eV) | closest contact |
| --- | --- | --- |
| c1ccoc1 (furan) with CC(C)(C)C (neopentane) | -0.101 | H···H 2.73 Å |
| SCCCBr with F (hydrogen fluoride) | -0.210 | S···H 2.22 Å |
| Br[C@@H]1CCN=N1 with c1ccccc1 (benzene) | -0.238 | H···C 2.82 Å |